**Computed enthalpies of isomers of C12H12N4OS (gas phase, 298.15 K, ±0.3 kcal/mol)**

isomer: ΔH relative to the lowest isomer listed (kcal/mol)
CN/C(=N/c1cccc(C(N)=O)c1)c1cncs1: 0.0
CN/C(=N\c1cccc(C(N)=O)c1)c1cncs1: 2.5